**Calculated bond strengths (gas phase, 298.15 K, ±0.5 kcal/mol)**

**CCc1nccc(S)n1**

{"bond": "C-H", "radicals_formed": "CCc1nc[c]c(S)n1 + [H] (hydrogen atom)", "bond_dissociation_enthalpy_kcal_per_mol": 115.0}
{"bond": "C-H", "radicals_formed": "CCc1n[c]cc(S)n1 + [H] (hydrogen atom)", "bond_dissociation_enthalpy_kcal_per_mol": 106.8}
{"bond": "C-H", "radicals_formed": "[CH2]Cc1nccc(S)n1 + [H] (hydrogen atom)", "bond_dissociation_enthalpy_kcal_per_mol": 102.1}
{"bond": "C-C", "radicals_formed": "[CH2]C (ethyl radical) + Sc1ccn[c]n1", "bond_dissociation_enthalpy_kcal_per_mol": 101.8}
{"bond": "S-H", "radicals_formed": "CCc1nccc([S])n1 + [H] (hydrogen atom)", "bond_dissociation_enthalpy_kcal_per_mol": 89.1}
{"bond": "C-H", "radicals_formed": "C[CH]c1nccc(S)n1 + [H] (hydrogen atom)", "bond_dissociation_enthalpy_kcal_per_mol": 88.5}
{"bond": "C-S", "radicals_formed": "CCc1n[c]ccn1 + [SH] (sulfanyl radical)", "bond_dissociation_enthalpy_kcal_per_mol": 84.9}
{"bond": "C-C", "radicals_formed": "[CH3] (methyl radical) + [CH2]c1nccc(S)n1", "bond_dissociation_enthalpy_kcal_per_mol": 80.5}

**COc1cccc(CCC(=O)O)c1**

{"bond": "C-H", "radicals_formed": "COc1cc[c]c(CCC(=O)O)c1 + [H] (hydrogen atom)", "bond_dissociation_enthalpy_kcal_per_mol": 113.4}
{"bond": "C-H", "radicals_formed": "COc1[c]ccc(CCC(=O)O)c1 + [H] (hydrogen atom)", "bond_dissociation_enthalpy_kcal_per_mol": 113.3}
{"bond": "C-H", "radicals_formed": "COc1[c]c(CCC(=O)O)ccc1 + [H] (hydrogen atom)", "bond_dissociation_enthalpy_kcal_per_mol": 113.1}
{"bond": "C-H", "radicals_formed": "COc1c[c]cc(CCC(=O)O)c1 + [H] (hydrogen atom)", "bond_dissociation_enthalpy_kcal_per_mol": 112.5}
{"bond": "O-H", "radicals_formed": "COc1cccc(CCC([O])=O)c1 + [H] (hydrogen atom)", "bond_dissociation_enthalpy_kcal_per_mol": 109.7}
{"bond": "C-O", "radicals_formed": "COc1cccc(CC[C]=O)c1 + [OH] (hydroxyl radical)", "bond_dissociation_enthalpy_kcal_per_mol": 109.7}
{"bond": "C-C", "radicals_formed": "COc1c[c]ccc1 + [CH2]CC(=O)O", "bond_dissociation_enthalpy_kcal_per_mol": 103.2}
{"bond": "C-O", "radicals_formed": "C[O] (methoxy radical) + O=C(O)CCc1c[c]ccc1", "bond_dissociation_enthalpy_kcal_per_mol": 102.1}
{"bond": "C-H", "radicals_formed": "[CH2]Oc1cccc(CCC(=O)O)c1 + [H] (hydrogen atom)", "bond_dissociation_enthalpy_kcal_per_mol": 97.6}
{"bond": "C-C", "radicals_formed": "[CH2]Cc1cccc(OC)c1 + O=[C]O", "bond_dissociation_enthalpy_kcal_per_mol": 94.0}
{"bond": "C-H", "radicals_formed": "COc1cccc(C[CH]C(=O)O)c1 + [H] (hydrogen atom)", "bond_dissociation_enthalpy_kcal_per_mol": 93.9}
{"bond": "C-H", "radicals_formed": "COc1cccc([CH]CC(=O)O)c1 + [H] (hydrogen atom)", "bond_dissociation_enthalpy_kcal_per_mol": 89.0}
{"bond": "C-C", "radicals_formed": "[CH2]c1cccc(OC)c1 + [CH2]C(=O)O", "bond_dissociation_enthalpy_kcal_per_mol": 74.5}
{"bond": "C-O", "radicals_formed": "[CH3] (methyl radical) + [O]c1cccc(CCC(=O)O)c1", "bond_dissociation_enthalpy_kcal_per_mol": 65.1}